# Isomers (computed, isolated molecules, 298.15 K)

## C6H10F2N2 (±0.02 eV)

| isomer | relative enthalpy (eV) |
| --- | --- |
| CN(C)[C@@H](C#N)CC(F)F | 0.531 |
| N#CC[C@@H](CN)CC(F)F | 0.000 |

## C3H8N2O (±0.013 eV)

| isomer | relative enthalpy (eV) |
| --- | --- |
| NC[N@@]1C[C@@H]1O | 0.925 |
| NC/N=C/CO | 0.267 |
| N=C(CN)CO | 0.000 |

## C13H13NO3S (±0.012 eV)

| isomer | relative enthalpy (eV) |
| --- | --- |
| C=C(CO/C=C/c1ccc(C#N)cc1)S(C)(=O)=O | 0.044 |
| C=C(CO/C=C\c1ccc(C#N)cc1)S(C)(=O)=O | 0.000 |

## C8H10OS (±0.009 eV)

| isomer | relative enthalpy (eV) |
| --- | --- |
| C=C/C=C(\C(=O)S)C1CC1 | 0.040 |
| C=C/C=C(/C(=O)S)C1CC1 | 0.000 |

## C8H12N2O2 (±0.01 eV)

| isomer | relative enthalpy (eV) |
| --- | --- |
| CC(=O)O[C@@H]1CCC[C@H](C#N)N1 | 0.068 |
| CC(=O)O[C@@H]1CCC[C@@H](C#N)N1 | 0.000 |

## C10H9NO (±0.02 eV)

| isomer | relative enthalpy (eV) |
| --- | --- |
| C#CO/N=C/c1ccc(C)cc1 | 4.200 |
| ONc1ccc2ccccc2c1 | 1.427 |
| C#Cc1cccc(C(N)=O)c1C | 1.138 |
| c1occ2nc3c(cc12)CCC3 | 0.980 |
| COc1cccc2cccnc12 | 0.577 |
| c1cc2c3c(ncc2o1)CCC3 | 0.483 |
| OCc1ccc2ccncc2c1 | 0.281 |
| CC(=O)c1[nH]cc2ccccc12 | 0.000 |